Computed tautomeric equilibria (gas phase, 298.15 K, ±0.7 kcal/mol)

| tautomer A | tautomer B | ΔH (A to B) (kcal/mol) | ΔG (A to B) (kcal/mol) |
| --- | --- | --- | --- |
| NCC1=CC=CC(=Cc2ccccc2)N1 | NCc1cccc(Cc2ccccc2)n1 | -15.7 | -16.0 |